# Conformers (calculated, gas phase, atoms numbered as in the SMILES, hydrogens last, ±0.4 kJ/mol)

## C#CC[C@@H]1NCO[C@](OCNO)(C(F)F)[C@@]1(C(F)(F)F)S(C)(=O)=O

| conformer | shape | energy above the lowest (kJ/mol) |
| --- | --- | --- |
| 1 | C2-C3-C4-N5 -57°; O7-C8-O9-C10 -30°; C8-O9-C10-N11 86°; O9-C10-N11-O12 71°; C10-N11-O12-H35 -112°; C3 on C4 axial; O9 on C8 equatorial; C13 on C8 axial; C17 on C16 equatorial; S21 on C16 axial; hydrogen bond O12-H···O23 2.03 Å | 0.0 |
| 2 | C2-C3-C4-N5 -56°; O7-C8-O9-C10 -56°; C8-O9-C10-N11 161°; O9-C10-N11-O12 -76°; C10-N11-O12-H35 121°; hydrogen bond N5-H···O24 2.18 Å | 8.4 |
| 3 | C2-C3-C4-N5 -61°; O7-C8-O9-C10 -68°; C8-O9-C10-N11 167°; O9-C10-N11-O12 57°; C10-N11-O12-H35 -55° | 8.8 |
| 4 | C2-C3-C4-N5 39°; O7-C8-O9-C10 -29°; C8-O9-C10-N11 -158°; O9-C10-N11-O12 61°; C10-N11-O12-H35 -47°; hydrogen bond O12-H···O9 2.24 Å | 21.8 |
| 5 | C2-C3-C4-N5 -157°; O7-C8-O9-C10 -64°; C8-O9-C10-N11 66°; O9-C10-N11-O12 55°; C10-N11-O12-H35 125°; hydrogen bond N5-H···O12 2.28 Å | 25.9 |

## C#CC[C@@H]1NCO[C@](OCNO)(C(F)F)[C@]1(C(F)(F)F)S(C)(=O)=O

| conformer | shape | energy above the lowest (kJ/mol) |
| --- | --- | --- |
| 1 | C2-C3-C4-N5 -62°; O7-C8-O9-C10 -56°; C8-O9-C10-N11 -177°; O9-C10-N11-O12 61°; C10-N11-O12-H35 123° | 0.0 |
| 2 | C2-C3-C4-N5 -62°; O7-C8-O9-C10 -66°; C8-O9-C10-N11 70°; O9-C10-N11-O12 173°; C10-N11-O12-H35 -122°; C3 on C4 equatorial; O9 on C8 axial; C13 on C8 equatorial; C17 on C16 equatorial; S21 on C16 axial | 13.3 |
| 3 | C2-C3-C4-N5 -61°; O7-C8-O9-C10 -50°; C8-O9-C10-N11 102°; O9-C10-N11-O12 -174°; C10-N11-O12-H35 -124° | 14.7 |
| 4 | C2-C3-C4-N5 -155°; O7-C8-O9-C10 -60°; C8-O9-C10-N11 159°; O9-C10-N11-O12 60°; C10-N11-O12-H35 122° | 34.3 |